# Enthalpies of isomers, computed (gas phase, 298.15 K)

## C15H21F3N4O2 (±1.4 kJ/mol)

| isomer | enthalpy above the lowest of these (kJ/mol) |
| --- | --- |
| CCO[C@H]1CCC[C@]2(OC(F)(F)F)CCC[C@@]12/N=N/c1cn[nH]c1 | 0 |
| CCO[C@H]1CCC[C@@]2(OC(F)(F)F)CCC[C@]12/N=N/c1cn[nH]c1 | 12 |

## C9H7NO (±0.9 kJ/mol)

| isomer | enthalpy above the lowest of these (kJ/mol) |
| --- | --- |
| C#CC/C(=C\C=C)C(=O)C#N | 0 |
| C#CC/C(=C/C=C)C(=O)C#N | 13 |

## C9H10F3N3O4S (±4 kJ/mol)

| isomer | enthalpy above the lowest of these (kJ/mol) |
| --- | --- |
| CN(c1csc(C(=O)OC/C=N/O)n1)[C@H](O)C(F)(F)F | 0 |
| CO[C@H]1[C@H](C#N)S[C@]2([N+](=O)[O-])[C@@H](OC(F)(F)F)CN[C@H]12 | 177 |

## C4H9BrN2 (±0.7 kJ/mol)

| isomer | enthalpy above the lowest of these (kJ/mol) |
| --- | --- |
| C/N=C(\Br)CCN | 0 |
| C/N=C(/Br)CCN | 22 |